**Acidities (calculated, gas phase, 298.15 K, ±1.9 kJ/mol)**

**OCCc1ccsn1**

ion formed,atom,deprotonation enthalpy (kJ/mol)
[O-]CCc1ccsn1,O,1542

**CCc1cc(O)ccn1**

ion formed,atom,deprotonation enthalpy (kJ/mol)
CCc1cc([O-])ccn1,O,1421

**CS(=O)(=O)NCC#N**

ion formed,atom,deprotonation enthalpy (kJ/mol)
CS(=O)(=O)[N-]CC#N,N,1393
CS(=O)(=O)N[CH-]C#N,C,1471
[CH2-]S(=O)(=O)NCC#N,C,1489

**OCC=CC1CC1**

ion formed,atom,deprotonation enthalpy (kJ/mol)
[O-]CC=CC1CC1,O,1564

**CC(F)CC[N+](=O)[O-]**

ion formed,atom,deprotonation enthalpy (kJ/mol)
CC(F)C[CH-][N+](=O)[O-],C,1466

**CCN=CCCN**

ion formed,atom,deprotonation enthalpy (kJ/mol)
CCN=CCC[NH-],N,1652